## Computed conformers (gas phase, atoms numbered as in the SMILES, hydrogens last, from a machine-learned potential, ±0.1 kcal/mol)

### CN[C@@H]1CC[C@@H]2NCCC[C@@H]21

conformer: shape, energy above the lowest (kcal/mol)
1: C1-N2-C3-C4 -69°; C5 on C6 equatorial; C3 on C11 axial, 0.00
2: C1-N2-C3-C4 -178°; C5 on C6 axial; C3 on C11 equatorial, 1.23
3: C1-N2-C3-C4 -68°; C5 on C6 axial; C3 on C11 equatorial, 1.65
4: C1-N2-C3-C4 -141°; C5 on C6 equatorial; C3 on C11 axial, 2.90
5: C1-N2-C3-C4 -169°, 3.89

### CN[C@@H]1CC[C@@H]2NCCC[C@H]21

1: C1-N2-C3-C4 -71°; C5 on C6 equatorial; C3 on C11 equatorial, 0.00
2: C1-N2-C3-C4 -63°; C5 on C6 equatorial; C3 on C11 equatorial, 1.01
3: C1-N2-C3-C4 -156°; C5 on C6 equatorial; C3 on C11 equatorial, 1.63
4: C1-N2-C3-C4 -167°; C5 on C6 equatorial; C3 on C11 equatorial, 2.38
5: C1-N2-C3-C4 -63°, 6.57